Distorted molecules: calculated positions (Å) and forces (eV/Å, ±0.009); atoms in the order of the SMILES, hydrogens last

C=C(C)COCOCc1ccc(C)cc1

Energy above the relaxed shape: 1.17 eV

atom	x (Å)	y (Å)	z (Å)	Fx (eV/Å)	Fy (eV/Å)	Fz (eV/Å)
C1	2.27	1.14	4.07	-0.01	0.08	-0.05
C2	2.10	1.82	2.93	0.05	0.00	0.08
C3	1.58	3.22	2.90	-0.01	-0.01	-0.03
C4	2.44	1.20	1.61	1.02	0.65	-0.11
O5	1.34	1.23	0.70	1.65	-0.18	1.18
C6	0.47	0.33	1.21	-6.29	1.49	-6.73
O7	0.67	-0.98	1.02	1.52	-2.10	1.01
C8	0.98	-1.42	-0.31	0.02	0.28	-0.09
C9	-0.22	-1.40	-1.22	-0.07	0.07	0.08
C10	-0.29	-0.52	-2.29	0.03	0.01	-0.02
C11	-1.41	-0.49	-3.11	0.00	-0.02	-0.01
C12	-2.50	-1.33	-2.87	0.03	0.00	0.03
C13	-3.70	-1.31	-3.77	-0.02	0.01	-0.01
C14	-2.42	-2.21	-1.79	0.01	0.02	0.00
C15	-1.30	-2.25	-0.97	0.01	0.00	-0.01
H16	2.05	1.58	5.03	0.01	0.00	0.00
H17	2.63	0.12	4.06	0.01	-0.04	0.00
H18	2.30	3.89	2.42	0.00	0.00	0.00
H19	1.37	3.60	3.90	0.00	0.00	0.01
H20	0.66	3.27	2.30	0.01	0.00	0.01
H21	2.79	0.18	1.75	0.02	0.03	-0.03
H22	3.23	1.78	1.12	0.14	0.00	0.09
H23	0.00	0.54	2.11	0.06	0.16	2.40
H24	-0.52	0.59	0.39	1.89	-0.45	2.14
H25	1.35	-2.44	-0.18	-0.03	0.03	0.04
H26	1.78	-0.81	-0.72	-0.03	-0.03	0.02
H27	0.54	0.16	-2.48	-0.03	0.00	0.01
H28	-1.46	0.21	-3.94	0.00	0.01	0.00
H29	-3.64	-2.10	-4.52	0.01	-0.01	-0.01
H30	-3.79	-0.36	-4.28	0.00	-0.01	0.00
H31	-4.62	-1.48	-3.19	0.00	0.00	0.00
H32	-3.25	-2.87	-1.59	0.00	0.00	0.00
H33	-1.26	-2.93	-0.13	0.00	0.00	0.00

CC(=O)N[C@@H](O)[C@H](O)C[C@@H]1CO1

Energy above the relaxed shape: 0.35 eV

atom	x (Å)	y (Å)	z (Å)	Fx (eV/Å)	Fy (eV/Å)	Fz (eV/Å)
C1	-1.29	-2.94	0.75	1.75	1.47	-0.05
C2	-1.44	-1.86	-0.29	-0.06	-0.76	0.55
O3	-2.11	-2.03	-1.30	-0.59	-0.07	-0.77
N4	-0.79	-0.72	-0.08	0.00	1.54	-1.41
C5	-0.86	0.32	-1.12	0.11	-0.02	1.04
O6	-2.17	0.71	-1.37	-1.47	-1.55	-0.49
C7	-0.14	1.59	-0.67	-0.02	-0.34	-0.26
O8	-0.24	2.53	-1.71	-1.30	0.35	-0.58
C9	1.33	1.38	-0.40	0.98	-0.98	0.56
C10	1.67	1.35	1.10	-0.09	-1.51	-1.88
C11	2.58	0.34	1.63	0.54	1.44	2.30
O12	1.17	0.21	1.85	0.01	-0.06	-0.23
H13	-0.74	-2.54	1.60	-0.08	-0.10	0.15
H14	-2.22	-3.29	1.05	-1.56	-0.74	0.37
H15	-0.68	-3.70	0.31	0.12	-0.69	-0.24
H16	-0.21	-0.55	0.71	0.36	-0.14	0.70
H17	-0.44	-0.04	-2.05	0.44	-0.33	-0.23
H18	-2.65	-0.13	-1.66	0.94	1.55	0.52
H19	-0.63	1.93	0.23	-0.25	0.16	0.17
H20	-1.18	2.54	-2.00	1.17	-0.04	0.39
H21	1.91	2.19	-0.85	-0.22	-0.17	0.05
H22	1.68	0.42	-0.86	-0.22	0.81	0.30
H23	1.53	2.26	1.59	-0.06	1.29	0.88
H24	3.04	-0.37	0.99	0.18	-0.54	-0.51
H25	3.14	0.62	2.57	-0.67	-0.57	-1.34

CCCC(=O)/C=C(/O)[S@@](C)=O

Energy above the relaxed shape: 0.19 eV

atom	x (Å)	y (Å)	z (Å)	Fx (eV/Å)	Fy (eV/Å)	Fz (eV/Å)
C1	2.02	2.64	-0.06	-1.15	-0.52	-0.56
C2	1.12	2.29	-1.26	-0.33	0.40	-0.06
C3	1.00	0.79	-1.52	1.02	-0.50	0.78
C4	0.17	0.06	-0.48	0.34	0.40	-0.03
O5	-0.52	0.70	0.32	0.23	-0.93	-0.32
C6	0.28	-1.41	-0.49	-0.78	1.17	1.09
C7	-0.28	-2.09	0.52	-0.05	-0.92	0.30
O8	-0.22	-3.41	0.68	0.18	0.39	-0.60
S9	-1.20	-1.42	1.97	-0.43	0.93	-0.93
C10	-2.77	-1.14	1.07	-0.69	-1.00	0.97
O11	-1.45	-2.69	2.69	-0.10	-0.70	0.70
H12	1.60	2.16	0.81	-0.08	-0.13	0.55
H13	3.01	2.27	-0.20	0.72	-0.17	-0.16
H14	2.04	3.69	0.12	0.08	0.49	0.03
H15	0.11	2.73	-1.13	0.55	-0.31	0.08
H16	1.53	2.74	-2.15	0.13	0.15	-0.25
H17	0.55	0.55	-2.47	-0.33	0.13	-0.60
H18	2.01	0.32	-1.58	-0.77	0.35	0.18
H19	0.86	-1.92	-1.21	0.39	-0.31	-0.63
H20	-0.73	-3.60	1.51	-0.01	0.03	0.21
H21	-3.52	-0.84	1.84	0.62	-0.22	-0.52
H22	-2.67	-0.39	0.32	0.22	0.66	-0.55
H23	-3.07	-2.12	0.63	0.24	0.58	0.32

SCSCC1CC1

Energy above the relaxed shape: 1.88 eV

atom	x (Å)	y (Å)	z (Å)	Fx (eV/Å)	Fy (eV/Å)	Fz (eV/Å)
S1	1.43	0.30	2.33	-0.62	2.73	-1.58
C2	-0.41	0.28	2.18	1.02	0.09	2.02
S3	-1.02	-1.16	1.47	-0.55	-2.00	-0.74
C4	-0.18	-1.24	-0.21	1.29	4.47	3.32
C5	-0.55	-0.06	-1.01	-2.95	-1.66	-2.91
C6	0.34	1.10	-1.14	-5.18	4.32	-0.08
C7	0.28	0.21	-2.28	2.33	-2.01	-1.55
H8	1.47	-0.69	3.08	0.23	-2.61	1.96
H9	-0.94	0.45	3.16	0.74	-0.19	-1.00
H10	-0.63	1.04	1.52	-0.38	1.95	-1.02
H11	-0.56	-2.12	-0.43	-1.45	-4.21	-2.03
H12	0.88	-1.22	-0.04	0.25	-0.48	0.07
H13	-1.68	-0.09	-1.33	2.19	0.80	1.20
H14	1.07	1.19	-0.45	2.73	0.04	1.68
H15	-0.33	2.10	-1.16	1.98	-2.09	-0.32
H16	1.27	-0.47	-2.36	-2.53	1.61	-0.32
H17	-0.24	0.57	-3.22	0.90	-0.75	1.27